# Bonds broken and formed (computed, isolated molecules, 298.15 K, bond dissociation enthalpies in kcal/mol, from a machine-learned potential, ±0.5 kcal/mol)

O=C(CO)OP(=O)(O)O + F → O=C(F)CO + O=P(O)(O)O
Broken: C-O in O=C(CO)OP(=O)(O)O 101.7, F-H in F 136.3
Formed: C-F in O=C(F)CO 121.5, O-H in O=P(O)(O)O 114.7
ΔH = 238.0 - 236.2 = 1.8 kcal/mol

C=C(C)CC(=O)S + BrBr → O=C(S)Br + C=C(C)CBr
Broken: C-C in C=C(C)CC(=O)S 67.9, Br-Br in BrBr 46.0
Formed: C-Br in O=C(S)Br 62.1, C-Br in C=C(C)CBr 58.1
ΔH = 113.9 - 120.2 = -6.3 kcal/mol

CC#CCC(=O)S + OO → O=C(O)S + CC#CCO
Broken: C-C in CC#CCC(=O)S 68.8, O-O in OO 50.1
Formed: C-O in O=C(O)S 101.5, C-O in CC#CCO 80.6
ΔH = 118.9 - 182.1 = -63.2 kcal/mol